Reaction energies (calculated, isolated molecules, 298.15 K, from a machine-learned potential, ±3 kJ/mol)

reaction	type	heat of reaction (kJ/mol)	ΔG (kJ/mol)
NC(=O)CNC(=O)OCC(F)(F)F + water, O -> ammonia, N + O=C(O)CNC(=O)OCC(F)(F)F	hydrolysis of the C(=O)-N bond	8	6
CCC(O)CNC(C)=O -> CCC=CNC(C)=O + water, O	loss of water	42	-9
CC(CN(C)C)C(=O)NC[N+](=O)[O-] + chlorine, ClCl -> CC(CN(C)CCl)C(=O)NC[N+](=O)[O-] + hydrogen chloride, Cl	chlorination of a saturated carbon	-123	-120
CCc1ccc(C(N)=O)nn1 + methane, C -> CCc1ccc(C)nn1 + formamide, NC=O	exchange of groups with methane	46	32
CN(C)c1csc(-c2ccccc2)n1 + chlorine, ClCl -> CN(C)c1csc(-c2ccccc2Cl)n1 + hydrogen chloride, Cl	chlorination of the aromatic ring	-112	-108
N#Cc1cncc([N+](=O)[O-])c1 + nitric acid, O[N+](=O)[O-] -> N#Cc1cc([N+](=O)[O-])cnc1[N+](=O)[O-] + water, O	nitration of the aromatic ring with nitric acid	-81	-76
CSC1OC1C + chlorine, ClCl -> CSC1OC1(C)Cl + hydrogen chloride, Cl	chlorination of a saturated carbon	-131	-128
COCCOCC(=O)O -> COCCOC + carbon dioxide, O=C=O	loss of carbon dioxide	-21	-68
Fc1ncccc1S + nitric acid, O[N+](=O)[O-] -> O=[N+]([O-])c1ccc(S)c(F)n1 + water, O	nitration of the aromatic ring with nitric acid	-114	-108
CC(C)c1cccc([N+](=O)[O-])n1 + chlorine, ClCl -> CC(C)c1cc(Cl)cc([N+](=O)[O-])n1 + hydrogen chloride, Cl	chlorination of the aromatic ring	-118	-116
CC(C)(C)CC(O)COS(C)(=O)=O + methane, C -> CC(C)(C)CCO + CCOS(C)(=O)=O	exchange of groups with methane	30	9
CC(=O)NCNC(=O)C(F)CN + chlorine, ClCl -> CC(=O)NC(Cl)NC(=O)C(F)CN + hydrogen chloride, Cl	chlorination of a saturated carbon	-112	-112